## Calculated bonds broken and formed (gas phase, 298.15 K, bond dissociation enthalpies in kJ/mol, ±1.9 kJ/mol)

FCC=CCBr + hydrogen peroxide (OO) -> OCBr + OC=CCF
Broken: C-C in FCC=CCBr 423.7, O-O in hydrogen peroxide (OO) 209.5
Formed: C-O in OCBr 397.4, C-O in OC=CCF 463.4
ΔH = 633.2 - 860.8 = -227.6 kJ/mol

N#CC=CCCCl + hydrogen chloride (Cl) -> N#CC=CCl + chloroethane (CCCl)
Broken: C-C in N#CC=CCCCl 435.3, Cl-H in hydrogen chloride (Cl) 431.1
Formed: C-Cl in N#CC=CCl 400.9, C-H in chloroethane (CCCl) 424.7
ΔH = 866.4 - 825.6 = 40.8 kJ/mol

N#CC=CCCO + hydrogen sulfide (S) -> OCCS + acrylonitrile (C=CC#N)
Broken: C-C in N#CC=CCCO 440.8, S-H in hydrogen sulfide (S) 380.5
Formed: C-S in OCCS 320.0, C-H in acrylonitrile (C=CC#N) 474.5
ΔH = 821.3 - 794.5 = 26.8 kJ/mol

N#CC=CCN + chlorine (ClCl) -> N#CC=CC(N)Cl + hydrogen chloride (Cl)
Broken: C-H in N#CC=CCN 297.3, Cl-Cl in chlorine (ClCl) 242.0
Formed: C-Cl in N#CC=CC(N)Cl 246.7, H-Cl in hydrogen chloride (Cl) 431.1
ΔH = 539.3 - 677.8 = -138.5 kJ/mol

N#CC=CC[N+](=O)[O-] + hydrogen sulfide (S) -> N#CC=CS + nitromethane (C[N+](=O)[O-])
Broken: C-C in N#CC=CC[N+](=O)[O-] 424.8, S-H in hydrogen sulfide (S) 380.5
Formed: C-S in N#CC=CS 382.0, C-H in nitromethane (C[N+](=O)[O-]) 422.7
ΔH = 805.3 - 804.7 = 0.6 kJ/mol

N#CCC=CC(F)F + hydrogen fluoride (F) -> fluorine (FF) + N#CCC=CCF
Broken: F-C in N#CCC=CC(F)F 442.0, F-H in hydrogen fluoride (F) 570.3
Formed: F-F in fluorine (FF) 160.4, C-H in N#CCC=CCF 360.2
ΔH = 1012.3 - 520.6 = 491.7 kJ/mol

N#CCC=CCC(N)=O + water (O) -> N#CO + CC=CCC(N)=O
Broken: C-C in N#CCC=CCC(N)=O 441.6, O-H in water (O) 496.4
Formed: C-O in N#CO 491.9, C-H in CC=CCC(N)=O 365.5
ΔH = 938.0 - 857.4 = 80.6 kJ/mol

N#CCC=CCCO + hydrogen ([H][H]) -> C=CCCO + acetonitrile (CC#N)
Broken: C-C in N#CCC=CCCO 394.5, H-H in hydrogen ([H][H]) 435.4
Formed: C-H in C=CCCO 465.8, C-H in acetonitrile (CC#N) 403.1
ΔH = 829.9 - 868.9 = -39.0 kJ/mol